# Calculated bond lengths and angles (gas phase, atoms numbered as in the SMILES, hydrogens last)

## C[C@@H]([C@H]1C[C@@H]1C(=O)Nc1cnns1)N1CCC[C@@](S)(C(F)(F)F)C1

{"bond": "C1-C2", "length_angstrom": 1.522}
{"bond": "C2-C3", "length_angstrom": 1.520}
{"bond": "C3-C4", "length_angstrom": 1.495}
{"bond": "C4-C5", "length_angstrom": 1.500}
{"bond": "C5-C6", "length_angstrom": 1.489}
{"bond": "C6=O7", "length_angstrom": 1.215}
{"bond": "C6-N8", "length_angstrom": 1.376}
{"bond": "N8-C9", "length_angstrom": 1.385}
{"bond": "C9:C10", "length_angstrom": 1.375}
{"bond": "C10:N11", "length_angstrom": 1.363}
{"bond": "N11:N12", "length_angstrom": 1.281}
{"bond": "N12:S13", "length_angstrom": 1.699}
{"bond": "C2-N14", "length_angstrom": 1.479}
{"bond": "N14-C15", "length_angstrom": 1.466}
{"bond": "C15-C16", "length_angstrom": 1.522}
{"bond": "C16-C17", "length_angstrom": 1.522}
{"bond": "C17-C18", "length_angstrom": 1.531}
{"bond": "C18-S19", "length_angstrom": 1.836}
{"bond": "C18-C20", "length_angstrom": 1.524}
{"bond": "C20-F21", "length_angstrom": 1.335}
{"bond": "C20-F22", "length_angstrom": 1.336}
{"bond": "C20-F23", "length_angstrom": 1.339}
{"bond": "C18-C24", "length_angstrom": 1.534}
{"bond": "C5-C3", "length_angstrom": 1.519}
{"bond": "S13:C9", "length_angstrom": 1.702}
{"bond": "C24-N14", "length_angstrom": 1.455}

{"angle": "C1-C2-C3", "value_degrees": 112.0}
{"angle": "C1-C2-N14", "value_degrees": 109.6}
{"angle": "C3-C2-N14", "value_degrees": 111.3}
{"angle": "C2-C3-C4", "value_degrees": 123.7}
{"angle": "C2-C3-C5", "value_degrees": 119.8}
{"angle": "C4-C3-C5", "value_degrees": 59.7}
{"angle": "C3-C4-C5", "value_degrees": 60.9}
{"angle": "C4-C5-C6", "value_degrees": 117.5}
{"angle": "C4-C5-C3", "value_degrees": 59.4}
{"angle": "C6-C5-C3", "value_degrees": 115.8}
{"angle": "C5-C6-O7", "value_degrees": 123.1}
{"angle": "C5-C6-N8", "value_degrees": 113.8}
{"angle": "O7-C6-N8", "value_degrees": 123.0}
{"angle": "C6-N8-C9", "value_degrees": 124.2}

## C[C@@H]([C@@H]1C[C@@H]1C(F)(F)F)n1cc2nccnc2n1

{"bond": "C1-C2", "length_angstrom": 1.521}
{"bond": "C2-C3", "length_angstrom": 1.508}
{"bond": "C3-C4", "length_angstrom": 1.500}
{"bond": "C4-C5", "length_angstrom": 1.503}
{"bond": "C5-C6", "length_angstrom": 1.490}
{"bond": "C6-F7", "length_angstrom": 1.338}
{"bond": "C6-F8", "length_angstrom": 1.337}
{"bond": "C6-F9", "length_angstrom": 1.345}
{"bond": "C2-N10", "length_angstrom": 1.462}
{"bond": "N10:C11", "length_angstrom": 1.345}
{"bond": "C11:C12", "length_angstrom": 1.393}
{"bond": "C12:N13", "length_angstrom": 1.354}
{"bond": "N13:C14", "length_angstrom": 1.313}
{"bond": "C14:C15", "length_angstrom": 1.430}
{"bond": "C15:N16", "length_angstrom": 1.313}
{"bond": "N16:C17", "length_angstrom": 1.353}
{"bond": "C17:N18", "length_angstrom": 1.342}
{"bond": "C5-C3", "length_angstrom": 1.504}
{"bond": "N18:N10", "length_angstrom": 1.344}
{"bond": "C17:C12", "length_angstrom": 1.422}

{"angle": "C1-C2-C3", "value_degrees": 110.8}
{"angle": "C1-C2-N10", "value_degrees": 110.0}
{"angle": "C3-C2-N10", "value_degrees": 109.7}
{"angle": "C2-C3-C4", "value_degrees": 120.3}
{"angle": "C2-C3-C5", "value_degrees": 124.4}
{"angle": "C4-C3-C5", "value_degrees": 60.1}
{"angle": "C3-C4-C5", "value_degrees": 60.1}
{"angle": "C4-C5-C6", "value_degrees": 120.1}
{"angle": "C4-C5-C3", "value_degrees": 59.8}
{"angle": "C6-C5-C3", "value_degrees": 123.9}
{"angle": "C5-C6-F7", "value_degrees": 110.8}
{"angle": "C5-C6-F8", "value_degrees": 111.9}
{"angle": "C5-C6-F9", "value_degrees": 113.2}
{"angle": "F7-C6-F8", "value_degrees": 107.0}

## C[C@@H]([C@@H]1C[C@H]1C(F)(F)F)n1cc2nccnc2n1

{"bond": "C1-C2", "length_angstrom": 1.519}
{"bond": "C2-C3", "length_angstrom": 1.516}
{"bond": "C3-C4", "length_angstrom": 1.499}
{"bond": "C4-C5", "length_angstrom": 1.503}
{"bond": "C5-C6", "length_angstrom": 1.488}
{"bond": "C6-F7", "length_angstrom": 1.343}
{"bond": "C6-F8", "length_angstrom": 1.338}
{"bond": "C6-F9", "length_angstrom": 1.340}
{"bond": "C2-N10", "length_angstrom": 1.460}
{"bond": "N10:C11", "length_angstrom": 1.347}
{"bond": "C11:C12", "length_angstrom": 1.392}
{"bond": "C12:N13", "length_angstrom": 1.356}
{"bond": "N13:C14", "length_angstrom": 1.313}
{"bond": "C14:C15", "length_angstrom": 1.431}
{"bond": "C15:N16", "length_angstrom": 1.312}
{"bond": "N16:C17", "length_angstrom": 1.353}
{"bond": "C17:N18", "length_angstrom": 1.342}
{"bond": "C5-C3", "length_angstrom": 1.499}
{"bond": "N18:N10", "length_angstrom": 1.345}
{"bond": "C17:C12", "length_angstrom": 1.420}

{"angle": "C1-C2-C3", "value_degrees": 111.8}
{"angle": "C1-C2-N10", "value_degrees": 110.5}
{"angle": "C3-C2-N10", "value_degrees": 112.0}
{"angle": "C2-C3-C4", "value_degrees": 123.1}
{"angle": "C2-C3-C5", "value_degrees": 121.3}
{"angle": "C4-C3-C5", "value_degrees": 60.2}
{"angle": "C3-C4-C5", "value_degrees": 59.9}
{"angle": "C4-C5-C6", "value_degrees": 119.4}
{"angle": "C4-C5-C3", "value_degrees": 59.9}
{"angle": "C6-C5-C3", "value_degrees": 118.6}
{"angle": "C5-C6-F7", "value_degrees": 112.3}
{"angle": "C5-C6-F8", "value_degrees": 111.8}
{"angle": "C5-C6-F9", "value_degrees": 111.5}
{"angle": "F7-C6-F8", "value_degrees": 107.0}

## C[C@@H]([C@H]1C[C@@H]1C(F)(F)F)n1cc2nccnc2n1

{"bond": "C1-C2", "length_angstrom": 1.518}
{"bond": "C2-C3", "length_angstrom": 1.517}
{"bond": "C3-C4", "length_angstrom": 1.500}
{"bond": "C4-C5", "length_angstrom": 1.503}
{"bond": "C5-C6", "length_angstrom": 1.488}
{"bond": "C6-F7", "length_angstrom": 1.341}
{"bond": "C6-F8", "length_angstrom": 1.338}
{"bond": "C6-F9", "length_angstrom": 1.341}
{"bond": "C2-N10", "length_angstrom": 1.460}
{"bond": "N10:C11", "length_angstrom": 1.347}
{"bond": "C11:C12", "length_angstrom": 1.392}
{"bond": "C12:N13", "length_angstrom": 1.356}
{"bond": "N13:C14", "length_angstrom": 1.312}
{"bond": "C14:C15", "length_angstrom": 1.431}
{"bond": "C15:N16", "length_angstrom": 1.313}
{"bond": "N16:C17", "length_angstrom": 1.354}
{"bond": "C17:N18", "length_angstrom": 1.343}
{"bond": "C5-C3", "length_angstrom": 1.498}
{"bond": "N18:N10", "length_angstrom": 1.345}
{"bond": "C17:C12", "length_angstrom": 1.420}

{"angle": "C1-C2-C3", "value_degrees": 111.5}
{"angle": "C1-C2-N10", "value_degrees": 110.5}
{"angle": "C3-C2-N10", "value_degrees": 112.1}
{"angle": "C2-C3-C4", "value_degrees": 122.8}
{"angle": "C2-C3-C5", "value_degrees": 121.7}
{"angle": "C4-C3-C5", "value_degrees": 60.2}
{"angle": "C3-C4-C5", "value_degrees": 59.9}
{"angle": "C4-C5-C6", "value_degrees": 119.7}
{"angle": "C4-C5-C3", "value_degrees": 60.0}
{"angle": "C6-C5-C3", "value_degrees": 119.2}
{"angle": "C5-C6-F7", "value_degrees": 111.6}
{"angle": "C5-C6-F8", "value_degrees": 111.7}
{"angle": "C5-C6-F9", "value_degrees": 112.3}
{"angle": "F7-C6-F8", "value_degrees": 106.9}

## C[C@@H]([C@H]1C[C@H]1C(F)(F)F)n1cc2nccnc2n1

{"bond": "C1-C2", "length_angstrom": 1.520}
{"bond": "C2-C3", "length_angstrom": 1.509}
{"bond": "C3-C4", "length_angstrom": 1.498}
{"bond": "C4-C5", "length_angstrom": 1.503}
{"bond": "C5-C6", "length_angstrom": 1.490}
{"bond": "C6-F7", "length_angstrom": 1.337}
{"bond": "C6-F8", "length_angstrom": 1.342}
{"bond": "C6-F9", "length_angstrom": 1.341}
{"bond": "C2-N10", "length_angstrom": 1.463}
{"bond": "N10:C11", "length_angstrom": 1.346}
{"bond": "C11:C12", "length_angstrom": 1.393}
{"bond": "C12:N13", "length_angstrom": 1.355}
{"bond": "N13:C14", "length_angstrom": 1.314}
{"bond": "C14:C15", "length_angstrom": 1.430}
{"bond": "C15:N16", "length_angstrom": 1.313}
{"bond": "N16:C17", "length_angstrom": 1.353}
{"bond": "C17:N18", "length_angstrom": 1.342}
{"bond": "C5-C3", "length_angstrom": 1.504}
{"bond": "N18:N10", "length_angstrom": 1.342}
{"bond": "C17:C12", "length_angstrom": 1.422}

{"angle": "C1-C2-C3", "value_degrees": 112.2}
{"angle": "C1-C2-N10", "value_degrees": 110.1}
{"angle": "C3-C2-N10", "value_degrees": 108.2}
{"angle": "C2-C3-C4", "value_degrees": 121.0}
{"angle": "C2-C3-C5", "value_degrees": 123.4}
{"angle": "C4-C3-C5", "value_degrees": 60.1}
{"angle": "C3-C4-C5", "value_degrees": 60.2}
{"angle": "C4-C5-C6", "value_degrees": 120.2}
{"angle": "C4-C5-C3", "value_degrees": 59.8}
{"angle": "C6-C5-C3", "value_degrees": 123.7}
{"angle": "C5-C6-F7", "value_degrees": 110.8}
{"angle": "C5-C6-F8", "value_degrees": 113.4}
{"angle": "C5-C6-F9", "value_degrees": 111.8}
{"angle": "F7-C6-F8", "value_degrees": 106.9}

## C[C@@H]([C@@H]1C[C@@H]2[C@@H]1NN[C@H]2F)C(C)(C)Oc1nnn(/C=N/O)n1

{"bond": "C1-C2", "length_angstrom": 1.529}
{"bond": "C2-C3", "length_angstrom": 1.527}
{"bond": "C3-C4", "length_angstrom": 1.581}
{"bond": "C4-C5", "length_angstrom": 1.547}
{"bond": "C5-C6", "length_angstrom": 1.494}
{"bond": "C6-N7", "length_angstrom": 1.465}
{"bond": "N7-N8", "length_angstrom": 1.467}
{"bond": "N8-C9", "length_angstrom": 1.482}
{"bond": "C9-F10", "length_angstrom": 1.383}
{"bond": "C2-C11", "length_angstrom": 1.542}
{"bond": "C11-C12", "length_angstrom": 1.520}
{"bond": "C11-C13", "length_angstrom": 1.521}
{"bond": "C11-O14", "length_angstrom": 1.465}
{"bond": "O14-C15", "length_angstrom": 1.319}
{"bond": "C15:N16", "length_angstrom": 1.361}
{"bond": "N16:N17", "length_angstrom": 1.300}
{"bond": "N17:N18", "length_angstrom": 1.328}
{"bond": "N18-C19", "length_angstrom": 1.395}
{"bond": "C19=N20", "length_angstrom": 1.269}
{"bond": "N20-O21", "length_angstrom": 1.394}
{"bond": "N18:N22", "length_angstrom": 1.337}
{"bond": "C6-C3", "length_angstrom": 1.568}
{"bond": "N22:C15", "length_angstrom": 1.323}
{"bond": "C9-C5", "length_angstrom": 1.504}

{"angle": "C1-C2-C3", "value_degrees": 107.8}
{"angle": "C1-C2-C11", "value_degrees": 111.9}
{"angle": "C3-C2-C11", "value_degrees": 113.7}
{"angle": "C2-C3-C4", "value_degrees": 112.8}
{"angle": "C2-C3-C6", "value_degrees": 122.7}
{"angle": "C4-C3-C6", "value_degrees": 83.7}
{"angle": "C3-C4-C5", "value_degrees": 86.9}
{"angle": "C4-C5-C6", "value_degrees": 87.3}
{"angle": "C4-C5-C9", "value_degrees": 139.8}
{"angle": "C6-C5-C9", "value_degrees": 100.5}
{"angle": "C5-C6-N7", "value_degrees": 105.4}
{"angle": "C5-C6-C3", "value_degrees": 89.2}
{"angle": "N7-C6-C3", "value_degrees": 143.0}
{"angle": "C6-N7-N8", "value_degrees": 99.0}